Geometry, computed (gas phase, Å, at the energy minimum)

CP(C)c1cccc(NS(=O)(=O)[C@@H]2CC[C@@H]3CCCC[C@H]3SC2)c1, C18H28NO2PS2

52
CP(C)c1cccc(NS(=O)(=O)[C@@H]2CC[C@@H]3CCCC[C@H]3SC2)c1
C -0.77 -3.33 4.25
P -0.73 -3.45 2.42
C -1.72 -1.95 2.00
C 0.93 -2.77 2.04
C 1.89 -2.43 2.99
C 3.13 -1.93 2.59
C 3.42 -1.74 1.25
C 2.46 -2.06 0.29
N 2.72 -1.90 -1.09
S 3.18 -0.48 -1.79
O 4.21 0.09 -0.98
O 3.41 -0.81 -3.16
C 1.78 0.64 -1.74
C 1.39 0.96 -0.30
C 0.45 2.15 -0.18
C -0.75 2.23 -1.13
C -1.60 3.44 -0.71
C -2.80 3.67 -1.63
C -3.68 2.43 -1.66
C -2.86 1.22 -2.08
C -1.64 0.99 -1.18
S -0.80 -0.54 -1.74
C 0.63 0.10 -2.62
C 1.24 -2.59 0.69
H -0.09 -4.05 4.69
H -1.78 -3.58 4.57
H -0.52 -2.33 4.61
H -2.77 -2.15 2.23
H -1.64 -1.75 0.94
H -1.39 -1.08 2.56
H 1.69 -2.56 4.04
H 3.87 -1.68 3.33
H 4.38 -1.35 0.93
H 2.14 -2.44 -1.71
H 2.20 1.53 -2.21
H 2.29 1.17 0.27
H 0.93 0.08 0.14
H 1.02 3.07 -0.32
H 0.08 2.18 0.85
H -0.39 2.43 -2.14
H -1.95 3.29 0.31
H -0.96 4.33 -0.69
H -2.45 3.90 -2.64
H -3.37 4.54 -1.29
H -4.10 2.26 -0.67
H -4.52 2.57 -2.34
H -3.48 0.32 -2.08
H -2.50 1.35 -3.11
H -1.98 0.76 -0.17
H 0.31 0.86 -3.32
H 0.99 -0.73 -3.24
H 0.50 -2.84 -0.07

Rotational constants (GHz): 0.225, 0.157, 0.109

CP(C)c1cccc(Nc2nnc(C(F)F)o2)c1, C11H12F2N3OP

30
CP(C)c1cccc(Nc2nnc(C(F)F)o2)c1
C 1.87 -0.65 -2.96
P 0.13 -0.43 -3.51
C -0.56 -2.02 -2.90
C -0.48 0.71 -2.20
C -1.15 1.86 -2.59
C -1.63 2.75 -1.63
C -1.44 2.49 -0.28
C -0.76 1.34 0.11
N -0.60 1.13 1.50
C 0.01 0.09 2.11
N 0.57 -0.98 1.62
N 1.02 -1.69 2.74
C 0.69 -0.99 3.77
C 0.96 -1.34 5.19
F -0.20 -1.40 5.88
F 1.72 -0.38 5.76
O 0.04 0.16 3.46
C -0.29 0.44 -0.84
H 2.42 0.28 -3.09
H 2.34 -1.41 -3.59
H 1.95 -0.96 -1.92
H -0.31 -2.22 -1.86
H -1.64 -2.01 -3.01
H -0.16 -2.83 -3.52
H -1.30 2.07 -3.64
H -2.15 3.65 -1.93
H -1.81 3.18 0.47
H -0.95 1.84 2.11
H 1.48 -2.29 5.25
H 0.23 -0.44 -0.51

Rotational constants (GHz): 0.768, 0.162, 0.142

CP(C)c1cccc(OCc2cn(C=O)nn2)c1S(C)(=O)=O, C13H16N3O4PS

38
CP(C)c1cccc(OCc2cn(C=O)nn2)c1S(C)(=O)=O
C -3.55 1.97 2.10
P -1.71 2.02 2.13
C -1.51 3.29 0.81
C -1.30 0.47 1.19
C -2.34 -0.32 0.69
C -2.11 -1.54 0.07
C -0.83 -2.05 -0.04
C 0.23 -1.31 0.46
O 1.51 -1.78 0.47
C 1.90 -2.66 -0.57
C 1.71 -2.04 -1.92
C 1.95 -0.77 -2.33
N 1.57 -0.78 -3.64
C 1.58 0.25 -4.59
O 1.96 1.36 -4.34
N 1.11 -2.01 -4.01
N 1.19 -2.77 -2.97
C 0.01 -0.04 1.04
S 1.46 0.90 1.45
C 2.19 0.03 2.80
O 2.36 0.87 0.34
O 1.03 2.17 1.95
H -3.93 1.13 2.68
H -3.87 2.89 2.60
H -3.99 1.96 1.10
H -2.03 3.00 -0.10
H -1.93 4.22 1.19
H -0.45 3.44 0.60
H -3.36 0.02 0.78
H -2.95 -2.11 -0.32
H -0.66 -3.01 -0.51
H 2.95 -2.86 -0.38
H 1.36 -3.61 -0.53
H 2.31 0.11 -1.83
H 1.19 -0.10 -5.56
H 3.08 0.60 3.06
H 1.48 0.03 3.62
H 2.44 -0.98 2.48

Rotational constants (GHz): 0.364, 0.165, 0.163

CP(C)c1cccc(S(N)(=O)=O)c1, C8H12NO2PS

25
CP(C)c1cccc(S(N)(=O)=O)c1
C 1.26 2.87 -0.67
P 1.95 1.29 -1.31
C 2.94 0.80 0.16
C 0.50 0.19 -1.10
C 0.07 -0.56 -2.19
C -1.04 -1.40 -2.10
C -1.74 -1.50 -0.91
C -1.30 -0.76 0.19
S -2.17 -0.89 1.72
N -1.41 -2.13 2.49
O -3.50 -1.32 1.43
O -1.90 0.30 2.47
C -0.21 0.08 0.10
H 2.06 3.61 -0.62
H 0.50 3.23 -1.36
H 0.82 2.76 0.32
H 3.30 -0.22 0.02
H 2.38 0.85 1.09
H 3.81 1.45 0.23
H 0.61 -0.48 -3.13
H -1.37 -1.96 -2.97
H -2.61 -2.13 -0.82
H -0.98 -1.82 3.34
H -2.04 -2.91 2.63
H 0.08 0.66 0.97

Rotational constants (GHz): 1.114, 0.377, 0.323

CP(C)c1cccc2c1NCCC2, C11H16NP

29
CP(C)c1cccc2c1NCCC2
C 2.56 2.69 0.64
P 2.10 1.14 -0.22
C 2.85 -0.08 0.92
C 0.34 0.94 0.23
C -0.34 1.82 1.07
C -1.68 1.62 1.38
C -2.34 0.52 0.85
C -1.70 -0.37 -0.01
C -0.35 -0.15 -0.33
N 0.33 -1.05 -1.16
C -0.46 -1.94 -1.99
C -1.52 -2.61 -1.13
C -2.46 -1.54 -0.59
H 2.33 2.66 1.70
H 3.63 2.84 0.51
H 2.05 3.54 0.18
H 2.57 0.12 1.96
H 2.51 -1.08 0.64
H 3.94 -0.05 0.83
H 0.17 2.67 1.49
H -2.20 2.30 2.04
H -3.38 0.34 1.10
H 1.10 -0.61 -1.64
H 0.22 -2.68 -2.42
H -0.94 -1.41 -2.81
H -1.02 -3.13 -0.31
H -2.07 -3.34 -1.72
H -3.11 -1.19 -1.40
H -3.12 -1.96 0.18

Rotational constants (GHz): 1.153, 0.555, 0.407

CP(C)c1cccc2ccc(S(C)(=O)=O)c(O[C@@H]3CCNC3)c12, C17H22NO3PS

45
CP(C)c1cccc2ccc(S(C)(=O)=O)c(O[C@@H]3CCNC3)c12
C 3.72 -0.63 -1.40
P 2.16 0.08 -0.73
C 1.38 0.50 -2.34
C 1.22 -1.46 -0.32
C 1.89 -2.66 -0.25
C 1.22 -3.89 -0.06
C -0.14 -3.92 -0.00
C -0.89 -2.72 -0.06
C -2.30 -2.77 -0.05
C -3.04 -1.62 -0.14
C -2.39 -0.37 -0.12
S -3.42 1.06 -0.28
C -2.76 1.88 -1.70
O -4.73 0.58 -0.61
O -3.26 1.94 0.84
C -1.01 -0.29 -0.04
O -0.39 0.92 0.10
C -0.39 1.44 1.47
C 0.03 2.90 1.39
C 1.22 3.01 2.37
N 1.83 1.68 2.41
C 0.67 0.78 2.37
C -0.21 -1.47 -0.14
H 4.24 0.20 -1.87
H 4.35 -1.00 -0.60
H 3.55 -1.41 -2.14
H 1.96 1.30 -2.80
H 1.36 -0.36 -3.01
H 0.36 0.86 -2.18
H 2.96 -2.68 -0.38
H 1.80 -4.80 0.00
H -0.67 -4.86 0.08
H -2.79 -3.73 -0.01
H -4.12 -1.64 -0.20
H -1.73 2.16 -1.50
H -3.39 2.76 -1.84
H -2.84 1.21 -2.55
H -1.39 1.31 1.87
H -0.79 3.58 1.62
H 0.37 3.10 0.37
H 0.87 3.26 3.37
H 1.95 3.76 2.07
H 2.34 1.54 1.55
H 0.95 -0.22 2.05
H 0.26 0.71 3.38

Rotational constants (GHz): 0.292, 0.219, 0.158